Calculated proton affinities (isolated molecules, 298.15 K, ±1.9 kJ/mol):

CCOCOCCCO

{"ion_formed": "CC[OH+]COCCCO", "atom": "O", "proton_affinity_kj_per_mol": 891.4}
{"ion_formed": "CCOC[OH+]CCCO", "atom": "O", "proton_affinity_kj_per_mol": 875.4}

CSC1CCNC1

{"ion_formed": "CSC1CC[NH2+]C1", "atom": "N", "proton_affinity_kj_per_mol": 959.4}
{"ion_formed": "C[SH+]C1CCNC1", "atom": "S", "proton_affinity_kj_per_mol": 863.8}